## Calculated heats of reaction (isolated molecules, 298.15 K, ±3 kJ/mol)

reaction: type, reaction enthalpy (kJ/mol)
- Nc1cccc(S)n1 + O[N+](=O)[O-] = Nc1nc(S)ccc1[N+](=O)[O-] + O: nitration of the aromatic ring with nitric acid, -134.6
- O=Cc1cccc(F)n1 + ClCl = O=Cc1nc(F)ccc1Cl + Cl: chlorination of the aromatic ring, -97.4
- O=Cc1cccc(O)n1 + [H][H] = OCc1cccc(O)n1: hydrogenation of the C=O bond, -71.0
- Oc1cccc(Br)n1 + O[N+](=O)[O-] = O=[N+]([O-])c1cc(O)nc(Br)c1 + O: nitration of the aromatic ring with nitric acid, -109.8
- Oc1cccc(O)n1 + ClCl = Oc1ccc(Cl)c(O)n1 + Cl: chlorination of the aromatic ring, -109.0
- Oc1cccc(S)n1 + O[N+](=O)[O-] = O=[N+]([O-])c1cc(O)nc(S)c1 + O: nitration of the aromatic ring with nitric acid, -113.7
- Sc1cccc(Cl)n1 + ClCl = Sc1nc(Cl)ccc1Cl + Cl: chlorination of the aromatic ring, -116.1
- Sc1cccc(S)n1 + O[N+](=O)[O-] = O=[N+]([O-])c1ccc(S)nc1S + O: nitration of the aromatic ring with nitric acid, -113.5